Enthalpies of isomers (computed, isolated molecules, 298.15 K, ±0.3 kcal/mol)

C7H8BrN

isomer: enthalpy above the lowest of these (kcal/mol)
N#C[C@H]1CCC=C[C@@H]1Br: 0.0
N#CCC1=CCC[C@H]1Br: 0.2
N#CC/C=C/[C@H]1C[C@@H]1Br: 29.1

C6H9NO4

COC(=O)[C@H]1N[C@@H]1OC(C)=O: 0.0
COC(=O)[C@H]1N[C@H]1OC(C)=O: 1.7

C11H17BrN4OS

CS[C@H]1CN[C@H]2[C@@H]([C@H](O)n3ccnn3)[C@H](C)[C@]21Br: 0.0
CS[C@H]1CN[C@H]2[C@H]([C@H](O)n3ccnn3)[C@@H](C)[C@]21Br: 5.2
CS[C@H]1CN[C@H]2[C@H]([C@@H](O)n3ccnn3)[C@@H](C)[C@@]21Br: 26.6
CS[C@H]1CN[C@H]2[C@H]([C@H](O)n3ccnn3)[C@H](C)[C@@]21Br: 30.0

C11H22N6O6

CN[C@]1(OC(=O)C2CNC2)O[C@H](CN)[C@H](NO)[C@@]1(NN)C(=O)O: 0.0
CN[C@]1(OC(=O)C2CNC2)O[C@@H](CN)[C@H](NO)[C@]1(NN)C(=O)O: 0.3
CN[C@]1(OC(=O)C2CNC2)O[C@H](CN)[C@H](NO)[C@]1(NN)C(=O)O: 2.5
CN[C@]1(OC(=O)C2CNC2)O[C@@H](CN)[C@@H](NO)[C@]1(NN)C(=O)O: 4.1